Isomers (calculated, isolated molecules, 298.15 K, ±1.4 kJ/mol)

C14H18N6O4:

isomer: relative enthalpy (kJ/mol)
O/N=C/[C@H]1CCC[C@H]2O[C@H](Nc3cc4c(O)onc4cn3)N[C@H]2N1: 0
O/N=C/[C@H]1CCC[C@H]2O[C@@H](Nc3cc4c(O)onc4cn3)N[C@H]2N1: 1
O/N=C/[C@H]1CCC[C@@H]2O[C@@H](Nc3cc4c(O)onc4cn3)N[C@H]2N1: 11
O/N=C/[C@H]1CCC[C@H]2O[C@@H](Nc3cc4c(O)onc4cn3)N[C@@H]2N1: 16

C10H11F3N6O4:

CN[C@]12OCC[C@@]1(/N=N/c1noc(C(F)(F)F)n1)N2C(=O)OC: 0
CN[C@]12OCC[C@@]1(/N=N\c1noc(C(F)(F)F)n1)N2C(=O)OC: 28

C6H8F3NO:

O=C1C[C@H](C(F)(F)F)CCN1: 0
CN1C[C@H](C(F)(F)F)CC1=O: 16
C[C@H]1CC(=O)N(C(F)(F)F)C1: 25
O=C1CCCCN1C(F)(F)F: 38
O=C[C@H]1CC[C@H](C(F)(F)F)N1: 99
FC(F)(F)N1C[C@H]2CCO[C@H]21: 160
FC(F)(F)O[C@H]1C[C@@H]2C[C@@H]2N1: 168
FC(F)(F)O[C@H]1[C@@H]2CCN[C@@H]21: 196
C=C[C@]1(N)C[C@@H]1OC(F)(F)F: 219